Acidities of CN(C)CCC(Br)C(N)=O (computed, gas phase, 298.15 K, from a machine-learned potential, ±0.02 eV)

ion formed: atom, deprotonation enthalpy (eV)
CN(C)CCC(Br)C([NH-])=O: N, 15.332
CN(C)CC[C-](Br)C(N)=O: C, 15.793